Enthalpies of homolysis (calculated, gas phase, 298.15 K, machine-learned potential, ±0.6 kcal/mol):

**O=S(=O)(CCO)NCBr**

bond: radicals formed | enthalpy of homolysis (kcal/mol)
C-Br: [CH2]NS(=O)(=O)CCO + [Br] | 67.3
N-S: O=[S](=O)CCO + [NH]CBr | 75.4
C-S: O=[S](=O)NCBr + [CH2]CO | 77.5
C-N: [NH]S(=O)(=O)CCO + [CH2]Br | 89.4
C-C: [CH2]S(=O)(=O)NCBr + [CH2]O | 90.6
C-H: O=S(=O)(C[CH]O)NCBr + [H] | 92.8
C-O: [CH2]CS(=O)(=O)NCBr + [OH] | 94.5
C-H: O=S(=O)(CCO)N[CH]Br + [H] | 97.8
C-H: O=S(=O)([CH]CO)NCBr + [H] | 101.7
N-H: O=S(=O)(CCO)[N]CBr + [H] | 105.2
O-H: [O]CCS(=O)(=O)NCBr + [H] | 109.5

**O=S(=O)(CCO)NCC(F)(F)F**

N-S: O=[S](=O)CCO + [NH]CC(F)(F)F | 75.2
C-S: O=[S](=O)NCC(F)(F)F + [CH2]CO | 77.3
C-N: [NH]S(=O)(=O)CCO + [CH2]C(F)(F)F | 89.4
C-C: [CH2]S(=O)(=O)NCC(F)(F)F + [CH2]O | 90.9
C-H: O=S(=O)(C[CH]O)NCC(F)(F)F + [H] | 93.3
C-C: [CH2]NS(=O)(=O)CCO + F[C](F)F | 94.5
C-O: [CH2]CS(=O)(=O)NCC(F)(F)F + [OH] | 95.0
C-H: O=S(=O)(CCO)N[CH]C(F)(F)F + [H] | 99.4
C-H: O=S(=O)([CH]CO)NCC(F)(F)F + [H] | 102.1
N-H: O=S(=O)(CCO)[N]CC(F)(F)F + [H] | 102.2
O-H: [O]CCS(=O)(=O)NCC(F)(F)F + [H] | 108.0
C-F: O=S(=O)(CCO)NC[C](F)F + [F] | 128.2

**O=S(=O)(CCO)NCO**

N-S: O=[S](=O)CCO + [NH]CO | 76.7
C-S: O=[S](=O)NCO + [CH2]CO | 78.5
C-C: [CH2]S(=O)(=O)NCO + [CH2]O | 90.6
C-N: [NH]S(=O)(=O)CCO + [CH2]O | 91.6
C-H: O=S(=O)(C[CH]O)NCO + [H] | 94.5
C-O: [CH2]CS(=O)(=O)NCO + [OH] | 94.8
C-O: [CH2]NS(=O)(=O)CCO + [OH] | 95.8
C-H: O=S(=O)(CCO)N[CH]O + [H] | 96.4
C-H: O=S(=O)([CH]CO)NCO + [H] | 101.7
N-H: O=S(=O)(CCO)[N]CO + [H] | 104.7
O-H: [O]CCS(=O)(=O)NCO + [H] | 107.8
O-H: [O]CNS(=O)(=O)CCO + [H] | 108.1

**O=S(=O)(CCc1ccccc1)NCC(F)(F)F**

N-S: O=[S](=O)CCc1ccccc1 + [NH]CC(F)(F)F | 75.9
C-S: O=[S](=O)NCC(F)(F)F + [CH2]Cc1ccccc1 | 78.0
C-C: [CH2]S(=O)(=O)NCC(F)(F)F + [CH2]c1ccccc1 | 82.1
C-H: O=S(=O)(C[CH]c1ccccc1)NCC(F)(F)F + [H] | 89.9
C-N: [NH]S(=O)(=O)CCc1ccccc1 + [CH2]C(F)(F)F | 90.7
C-C: [CH2]NS(=O)(=O)CCc1ccccc1 + F[C](F)F | 93.6
C-H: O=S(=O)(CCc1ccccc1)N[CH]C(F)(F)F + [H] | 95.4
C-H: O=S(=O)([CH]Cc1ccccc1)NCC(F)(F)F + [H] | 99.7
N-H: O=S(=O)(CCc1ccccc1)[N]CC(F)(F)F + [H] | 103.2
C-C: [CH2]CS(=O)(=O)NCC(F)(F)F + [c]1ccccc1 | 103.9
C-H: O=S(=O)(CCc1c[c]ccc1)NCC(F)(F)F + [H] | 112.7
C-H: O=S(=O)(CCc1cc[c]cc1)NCC(F)(F)F + [H] | 113.1
C-H: O=S(=O)(CCc1[c]cccc1)NCC(F)(F)F + [H] | 113.6
C-F: O=S(=O)(CCc1ccccc1)NC[C](F)F + [F] | 127.4

**O=S(=O)(CCc1ccccc1)NCO**

N-S: O=[S](=O)CCc1ccccc1 + [NH]CO | 77.0
C-S: O=[S](=O)NCO + [CH2]Cc1ccccc1 | 78.7
C-C: [CH2]S(=O)(=O)NCO + [CH2]c1ccccc1 | 81.4
C-H: O=S(=O)(C[CH]c1ccccc1)NCO + [H] | 88.8
C-N: [NH]S(=O)(=O)CCc1ccccc1 + [CH2]O | 92.4
C-O: [CH2]NS(=O)(=O)CCc1ccccc1 + [OH] | 94.4
C-H: O=S(=O)(CCc1ccccc1)N[CH]O + [H] | 96.0
C-H: O=S(=O)([CH]Cc1ccccc1)NCO + [H] | 100.5
C-C: [CH2]CS(=O)(=O)NCO + [c]1ccccc1 | 103.2
N-H: O=S(=O)(CCc1ccccc1)[N]CO + [H] | 104.3
O-H: [O]CNS(=O)(=O)CCc1ccccc1 + [H] | 106.3
C-H: O=S(=O)(CCc1c[c]ccc1)NCO + [H] | 112.9
C-H: O=S(=O)(CCc1cc[c]cc1)NCO + [H] | 113.3
C-H: O=S(=O)(CCc1[c]cccc1)NCO + [H] | 113.6

**O=S(=O)(CCc1ccccc1)NCS**

C-S: [CH2]NS(=O)(=O)CCc1ccccc1 + [SH] | 68.8
N-S: O=[S](=O)CCc1ccccc1 + [NH]CS | 74.2
C-S: O=[S](=O)NCS + [CH2]Cc1ccccc1 | 77.4
C-C: [CH2]S(=O)(=O)NCS + [CH2]c1ccccc1 | 81.2
C-N: [NH]S(=O)(=O)CCc1ccccc1 + [CH2]S | 83.1
S-H: O=S(=O)(CCc1ccccc1)NC[S] + [H] | 87.3
C-H: O=S(=O)(C[CH]c1ccccc1)NCS + [H] | 87.4
C-H: O=S(=O)(CCc1ccccc1)N[CH]S + [H] | 90.2
C-H: O=S(=O)([CH]Cc1ccccc1)NCS + [H] | 98.9
N-H: O=S(=O)(CCc1ccccc1)[N]CS + [H] | 101.5
C-C: [CH2]CS(=O)(=O)NCS + [c]1ccccc1 | 103.6
C-H: O=S(=O)(CCc1[c]cccc1)NCS + [H] | 112.5
C-H: O=S(=O)(CCc1c[c]ccc1)NCS + [H] | 112.8
C-H: O=S(=O)(CCc1cc[c]cc1)NCS + [H] | 113.3

**O=S(=O)(CCl)NCC1CC1**

C-S: O=[S](=O)NCC1CC1 + [CH2]Cl | 68.6
N-S: O=[S](=O)CCl + [NH]CC1CC1 | 77.7
C-Cl: [CH2]S(=O)(=O)NCC1CC1 + [Cl] | 82.6
C-N: [NH]S(=O)(=O)CCl + [CH2]C1CC1 | 89.2
C-H: O=S(=O)(CCl)N[CH]C1CC1 + [H] | 94.0
C-C: [CH2]NS(=O)(=O)CCl + [CH]1CC1 | 95.3
C-H: O=S(=O)([CH]Cl)NCC1CC1 + [H] | 97.8
N-H: O=S(=O)(CCl)[N]CC1CC1 + [H] | 102.7
C-H: O=S(=O)(CCl)NC[C]1CC1 + [H] | 107.9
C-H: O=S(=O)(CCl)NCC1[CH]C1 + [H] | 109.1

**O=S(=O)(CCl)NCCc1ccccc1**

C-S: O=[S](=O)NCCc1ccccc1 + [CH2]Cl | 68.7
C-C: [CH2]NS(=O)(=O)CCl + [CH2]c1ccccc1 | 74.9
N-S: O=[S](=O)CCl + [NH]CCc1ccccc1 | 78.6
C-Cl: [CH2]S(=O)(=O)NCCc1ccccc1 + [Cl] | 82.7
C-H: O=S(=O)(CCl)NC[CH]c1ccccc1 + [H] | 91.0
C-N: [NH]S(=O)(=O)CCl + [CH2]Cc1ccccc1 | 93.2
C-H: O=S(=O)(CCl)N[CH]Cc1ccccc1 + [H] | 96.2
C-H: O=S(=O)([CH]Cl)NCCc1ccccc1 + [H] | 97.8
N-H: O=S(=O)(CCl)[N]CCc1ccccc1 + [H] | 103.3
C-C: [CH2]CNS(=O)(=O)CCl + [c]1ccccc1 | 104.8
C-H: O=S(=O)(CCl)NCCc1[c]cccc1 + [H] | 112.5
C-H: O=S(=O)(CCl)NCCc1c[c]ccc1 + [H] | 112.6
C-H: O=S(=O)(CCl)NCCc1cc[c]cc1 + [H] | 113.0